Calculated positions (Å), molecules relaxed and distorted. Atoms in the order of the SMILES, hydrogens last

CS(=O)(=O)[C@@H]1CCC=C[C@@H]1c1ccc(C#N)cc1

762 meV higher:
Positions:
C1 0.306 2.220 1.169
S2 1.265 0.928 1.978
O3 2.516 1.510 2.353
O4 0.421 0.359 2.943
C5 1.584 -0.331 0.749
C6 2.180 0.293 -0.543
C7 2.795 -0.905 -1.325
C8 1.948 -2.106 -1.384
C9 0.832 -2.273 -0.601
C10 0.488 -1.302 0.497
C11 -0.898 -0.647 0.143
C12 -1.878 -0.427 1.072
C13 -3.051 0.172 0.750
C14 -3.287 0.579 -0.573
C15 -4.526 1.213 -0.862
N16 -5.520 1.778 -1.142
C17 -2.321 0.405 -1.500
C18 -1.136 -0.222 -1.197
H19 0.189 2.994 1.947
H20 -0.590 1.869 0.817
H21 0.957 2.641 0.365
H22 2.357 -0.872 1.284
H23 2.957 1.011 -0.283
H24 1.421 0.715 -1.087
H25 3.071 -0.533 -2.365
H26 3.804 -1.116 -0.890
H27 2.233 -2.891 -2.065
H28 0.297 -3.189 -0.667
H29 0.246 -1.816 1.415
H30 -1.689 -0.780 2.068
H31 -3.835 0.303 1.530
H32 -2.513 0.727 -2.535
H33 -0.409 -0.369 -1.946

Relaxed:
Positions:
C1 0.351 2.237 1.173
S2 1.262 0.952 1.975
O3 2.538 1.505 2.329
O4 0.430 0.371 2.992
C5 1.588 -0.310 0.748
C6 2.193 0.256 -0.530
C7 2.813 -0.884 -1.333
C8 1.930 -2.096 -1.365
C9 0.874 -2.274 -0.569
C10 0.428 -1.288 0.481
C11 -0.890 -0.642 0.099
C12 -1.879 -0.461 1.069
C13 -3.080 0.157 0.754
C14 -3.308 0.603 -0.549
C15 -4.544 1.251 -0.880
N16 -5.541 1.777 -1.147
C17 -2.339 0.408 -1.533
C18 -1.145 -0.219 -1.207
H19 0.207 2.990 1.947
H20 -0.605 1.863 0.823
H21 0.948 2.647 0.363
H22 2.366 -0.873 1.275
H23 2.945 1.005 -0.286
H24 1.413 0.745 -1.118
H25 3.023 -0.553 -2.351
H26 3.779 -1.155 -0.898
H27 2.184 -2.874 -2.076
H28 0.274 -3.170 -0.665
H29 0.253 -1.831 1.412
H30 -1.690 -0.780 2.084
H31 -3.839 0.300 1.510
H32 -2.529 0.738 -2.544
H33 -0.410 -0.396 -1.980

N#CCC[C@@H](CCO)N=O

Relaxed:
Positions:
N1 -0.014 -2.150 4.244
C2 0.383 -1.662 3.274
C3 0.850 -1.040 2.036
C4 -0.312 -0.465 1.226
C5 0.150 0.109 -0.107
C6 -1.018 0.629 -0.933
C7 -0.604 1.061 -2.323
O8 -0.121 -0.094 -2.997
N9 1.012 1.281 0.208
O10 2.163 1.150 -0.135
H11 1.384 -1.791 1.453
H12 1.568 -0.262 2.295
H13 -1.040 -1.251 1.026
H14 -0.819 0.310 1.802
H15 0.740 -0.615 -0.672
H16 -1.477 1.472 -0.412
H17 -1.766 -0.161 -1.017
H18 -1.464 1.484 -2.847
H19 0.171 1.829 -2.269
H20 0.215 0.168 -3.854

362 meV higher:
Positions:
N1 -0.014 -2.150 4.244
C2 0.383 -1.662 3.274
C3 0.850 -1.040 2.036
C4 -0.312 -0.465 1.226
C5 0.150 0.109 -0.107
C6 -1.018 0.629 -0.933
C7 -0.604 1.061 -2.323
O8 -0.121 -0.094 -2.997
N9 1.012 1.281 0.208
O10 2.163 1.150 -0.135
H11 1.384 -1.791 1.453
H12 1.568 -0.262 2.295
H13 -0.954 -1.157 1.049
H14 -0.819 0.310 1.802
H15 0.740 -0.615 -0.672
H16 -1.477 1.472 -0.412
H17 -1.766 -0.161 -1.017
H18 -1.464 1.484 -2.847
H19 0.171 1.829 -2.269
H20 0.215 0.168 -3.854

CC(=O)Cc1nccc([S@@](C)=O)n1

1624 meV higher:
Positions:
C1 0.945 -3.090 -2.159
C2 0.651 -1.985 -1.124
O3 0.094 -2.288 -0.136
C4 1.350 -0.701 -1.317
C5 0.966 0.270 -0.247
N6 1.967 0.398 0.689
C7 1.616 1.240 1.720
C8 0.317 1.970 1.890
C9 -0.468 1.602 0.726
S10 -2.037 2.446 0.642
C11 -2.925 0.961 0.854
O12 -2.259 3.240 1.939
N13 -0.151 0.878 -0.234
H14 0.588 -2.733 -3.114
H15 0.477 -4.002 -1.865
H16 2.061 -3.260 -2.305
H17 2.451 -0.801 -1.427
H18 1.058 -0.312 -2.268
H19 2.390 1.412 2.432
H20 0.065 2.581 2.639
H21 -4.038 1.239 0.736
H22 -2.749 0.526 1.782
H23 -2.682 0.286 -0.006

Relaxed:
Positions:
C1 0.981 -3.066 -2.162
C2 0.719 -2.029 -1.102
O3 0.030 -2.249 -0.135
C4 1.377 -0.674 -1.332
C5 1.053 0.283 -0.232
N6 1.960 0.435 0.736
C7 1.629 1.249 1.740
C8 0.409 1.907 1.800
C9 -0.441 1.665 0.736
S10 -2.043 2.483 0.684
C11 -2.983 0.957 0.839
O12 -2.174 3.222 1.961
N13 -0.141 0.880 -0.289
H14 0.600 -2.716 -3.122
H15 0.499 -3.999 -1.890
H16 2.053 -3.220 -2.277
H17 2.455 -0.818 -1.398
H18 1.024 -0.286 -2.287
H19 2.368 1.373 2.520
H20 0.116 2.563 2.606
H21 -4.034 1.233 0.802
H22 -2.738 0.501 1.796
H23 -2.720 0.304 0.010

O=C(CBr)OC(=O)CB(O)O

Relaxed:
Positions:
O1 2.191 0.932 -0.482
C2 1.253 0.614 -1.159
C3 0.799 1.353 -2.387
Br4 -0.981 2.064 -2.104
O5 0.480 -0.467 -0.923
C6 0.820 -1.238 0.247
O7 1.376 -2.271 0.089
C8 0.284 -0.637 1.492
B9 -1.308 -0.571 1.540
O10 -1.886 -0.840 2.738
O11 -2.094 -0.241 0.485
H12 1.461 2.190 -2.572
H13 0.740 0.688 -3.241
H14 0.655 0.390 1.552
H15 0.668 -1.193 2.341
H16 -2.840 -0.744 2.701
H17 -1.618 -0.031 -0.322

266 meV higher:
Positions:
O1 2.162 0.911 -0.475
C2 1.252 0.597 -1.144
C3 0.763 1.355 -2.376
Br4 -1.001 2.019 -2.119
O5 0.482 -0.427 -0.932
C6 0.794 -1.245 0.244
O7 1.386 -2.297 0.084
C8 0.323 -0.640 1.527
B9 -1.292 -0.572 1.529
O10 -1.881 -0.840 2.743
O11 -2.092 -0.228 0.482
H12 1.429 2.192 -2.555
H13 0.761 0.693 -3.269
H14 0.659 0.403 1.579
H15 0.709 -1.182 2.352
H16 -2.837 -0.737 2.655
H17 -1.615 -0.003 -0.327

CC(=O)N[C@@H]1CC[C@H](C(F)(F)F)C1=O

818 meV higher:
Positions:
C1 -0.222 3.548 -1.774
C2 -0.123 2.045 -1.765
O3 -0.257 1.372 -2.773
N4 0.112 1.470 -0.553
C5 0.362 0.063 -0.463
C6 -0.830 -0.885 -0.565
C7 -0.261 -2.193 0.002
C8 0.655 -1.768 1.166
C9 0.000 -1.953 2.515
F10 -0.328 -3.237 2.711
F11 0.793 -1.590 3.517
F12 -1.358 -1.097 2.631
C13 0.945 -0.285 0.892
O14 1.474 0.494 1.640
H15 -1.195 3.828 -2.173
H16 0.538 3.938 -2.447
H17 -0.097 3.988 -0.789
H18 0.409 2.034 0.227
H19 1.093 -0.238 -1.225
H20 -1.187 -0.976 -1.585
H21 -1.641 -0.512 0.063
H22 -1.035 -2.885 0.324
H23 0.335 -2.698 -0.757
H24 1.593 -2.320 1.203

Relaxed:
Positions:
C1 -0.222 3.548 -1.774
C2 -0.123 2.045 -1.765
O3 -0.257 1.372 -2.773
N4 0.112 1.470 -0.553
C5 0.362 0.063 -0.463
C6 -0.830 -0.885 -0.565
C7 -0.261 -2.193 0.002
C8 0.655 -1.768 1.166
C9 0.000 -1.953 2.515
F10 -0.328 -3.237 2.711
F11 0.793 -1.590 3.517
F12 -1.132 -1.240 2.611
C13 0.945 -0.285 0.892
O14 1.474 0.494 1.640
H15 -1.195 3.828 -2.173
H16 0.538 3.938 -2.447
H17 -0.097 3.988 -0.789
H18 0.409 2.034 0.227
H19 1.093 -0.238 -1.225
H20 -1.187 -0.976 -1.585
H21 -1.641 -0.512 0.063
H22 -1.035 -2.885 0.324
H23 0.335 -2.698 -0.757
H24 1.593 -2.320 1.203

CC(=O)/C=C/[C@@H]1C[C@H]1Oc1ccccc1

4259 meV higher:
Positions:
C1 2.101 0.780 4.293
C2 0.878 1.218 3.433
O3 -0.044 1.763 3.976
C4 1.046 1.153 1.952
C5 0.127 1.592 1.245
C6 0.232 1.580 -0.305
C7 -0.529 2.688 -1.076
C8 -1.114 1.290 -1.028
O9 -1.038 0.559 -2.271
C10 -1.002 -0.824 -2.065
C11 -0.786 -1.410 -1.003
C12 -0.628 -2.852 -0.889
C13 -0.585 -3.684 -1.991
C14 -0.712 -2.975 -3.186
C15 -0.828 -1.579 -3.255
H16 1.862 0.844 5.279
H17 2.336 -0.269 3.906
H18 3.084 1.242 3.929
H19 2.020 0.779 1.497
H20 -0.766 2.131 1.570
H21 1.064 1.209 -0.918
H22 -1.113 3.429 -0.564
H23 0.000 3.012 -2.071
H24 -2.058 1.044 -0.415
H25 -0.750 -0.849 0.234
H26 -0.659 -3.327 0.064
H27 -0.599 -4.608 -1.876
H28 -0.734 -3.398 -4.072
H29 -0.928 -0.895 -4.158

Relaxed:
Positions:
C1 2.130 0.720 4.229
C2 0.976 1.263 3.428
O3 -0.016 1.719 3.961
C4 1.123 1.207 1.952
C5 0.155 1.667 1.150
C6 0.189 1.630 -0.311
C7 -0.548 2.692 -1.114
C8 -1.089 1.318 -1.057
O9 -0.993 0.580 -2.234
C10 -0.889 -0.778 -2.094
C11 -0.798 -1.429 -0.867
C12 -0.696 -2.819 -0.844
C13 -0.681 -3.554 -2.021
C14 -0.769 -2.887 -3.242
C15 -0.873 -1.507 -3.282
H16 1.917 0.802 5.290
H17 2.305 -0.324 3.963
H18 3.040 1.270 3.987
H19 2.033 0.783 1.543
H20 -0.730 2.080 1.626
H21 1.082 1.230 -0.772
H22 -1.065 3.466 -0.569
H23 -0.090 2.990 -2.045
H24 -1.980 1.123 -0.471
H25 -0.799 -0.874 0.058
H26 -0.629 -3.324 0.110
H27 -0.603 -4.631 -1.991
H28 -0.759 -3.446 -4.167
H29 -0.947 -0.973 -4.219